Electron affinities of radicals (computed, isolated molecules, 298.15 K, ±3 kJ/mol):

radical: anion; electron affinity (kJ/mol)
- [S]c1cccc(NCC2CC2)c1: [S-]c1cccc(NCC2CC2)c1; 217.7
- Sc1cccc([N]CC2CC2)c1: Sc1cccc([N-]CC2CC2)c1; 188.8
- [S]c1cccc(NCc2ccccc2)c1: [S-]c1cccc(NCc2ccccc2)c1; 225.0
- Sc1cccc([N]Cc2ccccc2)c1: Sc1cccc([N-]Cc2ccccc2)c1; 199.5
- c1cc([N]CC2CC2)cc(C2CC2)c1: c1cc([N-]CC2CC2)cc(C2CC2)c1; 166.8
- c1ccc(-c2cccc([N]CC3CC3)c2)cc1: c1ccc(-c2cccc([N-]CC3CC3)c2)cc1; 181.9
- c1ccc(CC[N]c2cccc(C3CC3)c2)cc1: c1ccc(CC[N-]c2cccc(C3CC3)c2)cc1; 172.9
- c1ccc(C[N]c2cccc(C3CC3)c2)cc1: c1ccc(C[N-]c2cccc(C3CC3)c2)cc1; 183.1